**Enthalpies of homolysis (computed, gas phase, 298.15 K, ±0.5 kcal/mol)**

**CNC(=O)CC(C)=O**

| bond | radicals formed | enthalpy of homolysis (kcal/mol) |
| --- | --- | --- |
| C-C | [CH2]C(=O)NC + acetyl radical (C[C]=O) | 81.2 |
| C-C | CN[C]=O + [CH2]C(C)=O | 83.1 |
| C-C | CNC(=O)C[C]=O + methyl radical ([CH3]) | 85.9 |
| C-H | CNC(=O)[CH]C(C)=O + hydrogen atom ([H]) | 90.8 |
| C-H | [CH2]NC(=O)CC(C)=O + hydrogen atom ([H]) | 93.4 |
| C-H | [CH2]C(=O)CC(=O)NC + hydrogen atom ([H]) | 96.2 |
| C-N | methyl radical ([CH3]) + CC(=O)CC([NH])=O | 97.1 |
| C-N | C[NH] + CC(=O)C[C]=O | 99.2 |
| N-H | C[N]C(=O)CC(C)=O + hydrogen atom ([H]) | 109.7 |

**CNC(=O)CC(C)C**

| bond | radicals formed | enthalpy of homolysis (kcal/mol) |
| --- | --- | --- |
| C-C | [CH2]C(=O)NC + isopropyl radical (C[CH]C) | 85.0 |
| C-C | CN[C]=O + [CH2]C(C)C | 88.3 |
| C-C | C[CH]CC(=O)NC + methyl radical ([CH3]) | 89.2 |
| C-H | [CH2]NC(=O)CC(C)C + hydrogen atom ([H]) | 93.6 |
| C-N | methyl radical ([CH3]) + CC(C)CC([NH])=O | 94.8 |
| C-H | CNC(=O)[CH]C(C)C + hydrogen atom ([H]) | 94.9 |
| C-N | C[NH] + CC(C)C[C]=O | 96.5 |
| C-H | CNC(=O)C[C](C)C + hydrogen atom ([H]) | 97.2 |
| C-H | [CH2]C(C)CC(=O)NC + hydrogen atom ([H]) | 101.9 |
| N-H | C[N]C(=O)CC(C)C + hydrogen atom ([H]) | 107.4 |

**CNC(=O)CC(F)(F)F**

| bond | radicals formed | enthalpy of homolysis (kcal/mol) |
| --- | --- | --- |
| C-C | CN[C]=O + [CH2]C(F)(F)F | 88.3 |
| C-H | [CH2]NC(=O)CC(F)(F)F + hydrogen atom ([H]) | 94.2 |
| C-C | [CH2]C(=O)NC + F[C](F)F | 95.4 |
| C-N | methyl radical ([CH3]) + [NH]C(=O)CC(F)(F)F | 96.7 |
| C-N | C[NH] + O=[C]CC(F)(F)F | 98.3 |
| C-H | CNC(=O)[CH]C(F)(F)F + hydrogen atom ([H]) | 100.0 |
| N-H | C[N]C(=O)CC(F)(F)F + hydrogen atom ([H]) | 108.3 |
| C-F | CNC(=O)C[C](F)F + fluorine atom ([F]) | 126.5 |

**CNC(=O)CC(F)F**

| bond | radicals formed | enthalpy of homolysis (kcal/mol) |
| --- | --- | --- |
| C-C | CN[C]=O + [CH2]C(F)F | 89.5 |
| C-C | [CH2]C(=O)NC + F[CH]F | 91.9 |
| C-H | [CH2]NC(=O)CC(F)F + hydrogen atom ([H]) | 94.2 |
| C-N | methyl radical ([CH3]) + [NH]C(=O)CC(F)F | 96.2 |
| C-H | CNC(=O)[CH]C(F)F + hydrogen atom ([H]) | 98.4 |
| C-N | C[NH] + O=[C]CC(F)F | 98.9 |
| C-H | CNC(=O)C[C](F)F + hydrogen atom ([H]) | 102.1 |
| N-H | C[N]C(=O)CC(F)F + hydrogen atom ([H]) | 108.3 |
| C-F | CNC(=O)C[CH]F + fluorine atom ([F]) | 120.8 |

**CNC(=O)CC1CC1**

| bond | radicals formed | enthalpy of homolysis (kcal/mol) |
| --- | --- | --- |
| C-C | CN[C]=O + [CH2]C1CC1 | 85.2 |
| C-H | CNC(=O)[CH]C1CC1 + hydrogen atom ([H]) | 91.5 |
| C-H | [CH2]NC(=O)CC1CC1 + hydrogen atom ([H]) | 93.5 |
| C-N | methyl radical ([CH3]) + [NH]C(=O)CC1CC1 | 95.2 |
| C-C | [CH2]C(=O)NC + [CH]1CC1 | 95.5 |
| C-N | C[NH] + O=[C]CC1CC1 | 96.8 |
| C-H | CNC(=O)C[C]1CC1 + hydrogen atom ([H]) | 106.1 |
| N-H | C[N]C(=O)CC1CC1 + hydrogen atom ([H]) | 107.7 |
| C-H | CNC(=O)CC1[CH]C1 + hydrogen atom ([H]) | 109.0 |

**CNC(=O)CC1CCC1**

| bond | radicals formed | enthalpy of homolysis (kcal/mol) |
| --- | --- | --- |
| C-C | CN[C]=O + [CH2]C1CCC1 | 86.7 |
| C-C | [CH2]C(=O)NC + [CH]1CCC1 | 87.0 |
| C-H | CNC(=O)[CH]C1CCC1 + hydrogen atom ([H]) | 93.4 |
| C-H | [CH2]NC(=O)CC1CCC1 + hydrogen atom ([H]) | 93.6 |
| C-N | methyl radical ([CH3]) + [NH]C(=O)CC1CCC1 | 94.2 |
| C-N | C[NH] + O=[C]CC1CCC1 | 96.0 |
| C-H | CNC(=O)C[C]1CCC1 + hydrogen atom ([H]) | 98.3 |
| C-H | CNC(=O)CC1C[CH]C1 + hydrogen atom ([H]) | 100.0 |
| C-H | CNC(=O)CC1[CH]CC1 + hydrogen atom ([H]) | 100.3 |
| N-H | C[N]C(=O)CC1CCC1 + hydrogen atom ([H]) | 106.9 |

**CNC(=O)CCCl**

| bond | radicals formed | enthalpy of homolysis (kcal/mol) |
| --- | --- | --- |
| C-Cl | [CH2]CC(=O)NC + chlorine atom ([Cl]) | 85.0 |
| C-C | [CH2]C(=O)NC + [CH2]Cl | 85.5 |
| C-C | CN[C]=O + [CH2]CCl | 87.6 |
| C-H | [CH2]NC(=O)CCCl + hydrogen atom ([H]) | 94.1 |
| C-H | CNC(=O)[CH]CCl + hydrogen atom ([H]) | 95.4 |
| C-N | methyl radical ([CH3]) + [NH]C(=O)CCCl | 95.5 |
| C-N | C[NH] + O=[C]CCCl | 97.6 |
| C-H | CNC(=O)C[CH]Cl + hydrogen atom ([H]) | 98.0 |
| N-H | C[N]C(=O)CCCl + hydrogen atom ([H]) | 107.8 |

**CNC(=O)CCN**

| bond | radicals formed | enthalpy of homolysis (kcal/mol) |
| --- | --- | --- |
| C-C | [CH2]C(=O)NC + [CH2]N | 81.3 |
| C-N | [CH2]CC(=O)NC + amino radical ([NH2]) | 87.9 |
| C-C | CN[C]=O + [CH2]CN | 90.3 |
| C-H | CNC(=O)C[CH]N + hydrogen atom ([H]) | 92.1 |
| C-H | [CH2]NC(=O)CCN + hydrogen atom ([H]) | 92.9 |
| C-N | methyl radical ([CH3]) + [NH]C(=O)CCN | 95.6 |
| C-H | CNC(=O)[CH]CN + hydrogen atom ([H]) | 96.0 |
| C-N | C[NH] + NCC[C]=O | 97.8 |
| N-H | CNC(=O)CC[NH] + hydrogen atom ([H]) | 100.5 |
| N-H | C[N]C(=O)CCN + hydrogen atom ([H]) | 108.2 |